**Reaction enthalpies from bond strengths (calculated, gas phase, 298.15 K, bond dissociation enthalpies in kcal/mol, ±0.5 kcal/mol)**

CP(C)C=CCl + chloromethane, CCl -> CC=CP(C)C + chlorine, ClCl: ΔH 19.6 kcal/mol
  broken: C-Cl in CP(C)C=CCl 94.3, C-Cl in chloromethane, CCl 83.6
  formed: C-C in CC=CP(C)C 100.5, Cl-Cl in chlorine, ClCl 57.8

CS(=O)(=O)C=CCC#N + hydrogen bromide, Br -> N#CCBr + C=CS(C)(=O)=O: ΔH 11.8 kcal/mol
  broken: C-C in CS(=O)(=O)C=CCC#N 93.6, Br-H in hydrogen bromide, Br 87.2
  formed: C-Br in N#CCBr 58.0, C-H in C=CS(C)(=O)=O 111.0